Calculated conformers (isolated molecules, atoms numbered as in the SMILES, hydrogens last, ±0.1 kcal/mol)

C=C(N)[C@H]1CCCN[C@]1(O)C(C)(C)COCC:

conformer: shape | relative energy (kcal/mol)
1: C1-C2-N3-H20 152°; C1-C2-C4-C5 109°; N8-C9-O10-H30 -38°; N8-C9-C11-C12 41°; C9-C11-C14-O15 56°; C2 on C4 equatorial; O10 on C9 axial; C11 on C9 equatorial; hydrogen bond N3-H···O10 2.05 Å; hydrogen bond N8-H···O15 2.07 Å | 0.00
2: C1-C2-N3-H20 -164°; C1-C2-C4-C5 108°; N8-C9-O10-H30 -131°; N8-C9-C11-C12 -75°; C9-C11-C14-O15 -66°; C2 on C4 equatorial; O10 on C9 axial; C11 on C9 equatorial; hydrogen bond N3-H···O10 2.27 Å; hydrogen bond O10-H···O15 1.77 Å | 1.24
3: C1-C2-N3-H20 -8°; C1-C2-C4-C5 114°; N8-C9-O10-H30 172°; N8-C9-C11-C12 166°; C9-C11-C14-O15 171°; C2 on C4 equatorial; O10 on C9 axial; C11 on C9 equatorial | 2.46
4: C1-C2-N3-H20 149°; C1-C2-C4-C5 -54°; N8-C9-O10-H30 169°; N8-C9-C11-C12 -64°; C9-C11-C14-O15 -75°; C2 on C4 equatorial; O10 on C9 axial; C11 on C9 equatorial; hydrogen bond N8-H···O15 1.94 Å | 4.43
5: C1-C2-N3-H20 142°; C1-C2-C4-C5 -61°; N8-C9-O10-H30 -44°; N8-C9-C11-C12 166°; C9-C11-C14-O15 175°; C2 on C4 equatorial; O10 on C9 axial; C11 on C9 equatorial | 6.84

C=C(N)[C@H]1CCCN[C@@]1(O)C(C)(C)COCC:

1: C1-C2-N3-H20 19°; C1-C2-C4-C5 108°; N8-C9-O10-H30 52°; N8-C9-C11-C12 41°; C9-C11-C14-O15 48°; C2 on C4 axial; O10 on C9 axial; C11 on C9 equatorial; hydrogen bond N3-H···N8 2.14 Å; hydrogen bond N8-H···O15 2.07 Å; hydrogen bond O10-H···O15 2.26 Å | 0.00
2: C1-C2-N3-H20 151°; C1-C2-C4-C5 110°; N8-C9-O10-H30 60°; N8-C9-C11-C12 167°; C9-C11-C14-O15 -75°; C2 on C4 axial; O10 on C9 axial; C11 on C9 equatorial; hydrogen bond N3-H···N8 2.13 Å | 1.63
3: C1-C2-N3-H20 -153°; C1-C2-C4-C5 -19°; N8-C9-O10-H30 71°; N8-C9-C11-C12 70°; C9-C11-C14-O15 -54°; hydrogen bond N3-H···O10 2.14 Å; hydrogen bond O10-H···O15 1.89 Å | 2.35
4: C1-C2-N3-H20 143°; C1-C2-C4-C5 -79°; N8-C9-O10-H30 168°; N8-C9-C11-C12 -74°; C9-C11-C14-O15 57°; C2 on C4 axial; O10 on C9 axial; C11 on C9 equatorial; hydrogen bond O10-H···O15 1.92 Å | 3.46
5: C1-C2-N3-H20 -21°; C1-C2-C4-C5 -20°; N8-C9-O10-H30 125°; N8-C9-C11-C12 71°; C9-C11-C14-O15 67°; hydrogen bond N3-H···O10 2.21 Å; hydrogen bond O10-H···O15 1.80 Å | 4.43

CC#C[C@](O)(C#N)CC(F)F:

1: C3-C4-O5-H15 -46°; C3-C4-C8-C9 -63°; C4-C8-C9-F10 -168° | 0.00
2: C3-C4-O5-H15 169°; C3-C4-C8-C9 170°; C4-C8-C9-F10 58° | 0.18
3: C3-C4-O5-H15 -52°; C3-C4-C8-C9 -172°; C4-C8-C9-F10 -68° | 0.27
4: C3-C4-O5-H15 -49°; C3-C4-C8-C9 178°; C4-C8-C9-F10 -164° | 1.04
5: C3-C4-O5-H15 166°; C3-C4-C8-C9 -68°; C4-C8-C9-F10 -81° | 1.75

FC(F)(F)C/C=C\S:

1: F1-C2-C5-C6 58°; C2-C5-C6-C7 119°; C6-C7-S8-H13 180° | 0.00
2: F1-C2-C5-C6 -57°; C2-C5-C6-C7 -97°; C6-C7-S8-H13 23° | 0.28
3: F1-C2-C5-C6 -62°; C2-C5-C6-C7 138°; C6-C7-S8-H13 5° | 0.95
4: F1-C2-C5-C6 -61°; C2-C5-C6-C7 1°; C6-C7-S8-H13 -178° | 5.51
5: F1-C2-C5-C6 48°; C2-C5-C6-C7 18°; C6-C7-S8-H13 4° | 6.02